**Bonds broken and formed, computed (isolated molecules, 298.15 K, bond dissociation enthalpies in kcal/mol, from a machine-learned potential, ±0.5 kcal/mol)**

CC(=N)OCC1CC1 + CCl (chloromethane) → CC1CC1 (methylcyclopropane) + CC(=N)OCCl
Broken: C-C in CC(=N)OCC1CC1 98.4, C-Cl in CCl (chloromethane) 83.6
Formed: C-C in CC1CC1 (methylcyclopropane) 98.5, C-Cl in CC(=N)OCCl 81.7
ΔH = 182.0 - 180.2 = 1.8 kcal/mol

O=C(O)CC(=O)CO + ClCl (chlorine) → O=C(O)C(Cl)C(=O)CO + Cl (hydrogen chloride)
Broken: C-H in O=C(O)CC(=O)CO 92.1, Cl-Cl in ClCl (chlorine) 57.8
Formed: C-Cl in O=C(O)C(Cl)C(=O)CO 68.9, H-Cl in Cl (hydrogen chloride) 103.0
ΔH = 149.9 - 171.9 = -22.0 kcal/mol